Distorted molecules: calculated positions (Å) and forces (eV/Å, ±0.009); atoms in the order of the SMILES, hydrogens last

**CC(=O)O[C@@H](CC1CCC1)C1CC1**

Energy above the relaxed shape: 2.237 eV

atom	x (Å)	y (Å)	z (Å)	Fx (eV/Å)	Fy (eV/Å)	Fz (eV/Å)
C1	2.854	1.804	0.329	-0.577	-0.015	-0.261
C2	2.195	0.466	0.160	-0.513	-0.244	-0.502
O3	2.652	-0.583	0.540	-1.780	1.803	-1.085
O4	0.655	0.641	-0.644	8.254	3.419	3.618
C5	0.241	-0.602	-0.701	-3.629	-2.090	-1.799
C6	-1.198	-0.271	-0.356	-1.590	-1.760	-0.044
C7	-1.429	-0.001	1.115	0.074	-0.001	-0.107
C8	-2.845	0.414	1.574	0.028	0.030	-0.023
C9	-2.185	1.339	2.619	-0.008	0.007	0.074
C10	-0.902	1.303	1.763	-0.052	0.015	-0.024
C11	0.424	-1.026	-2.124	-0.312	-1.106	-0.212
C12	0.299	-2.486	-2.450	-0.030	-0.023	-0.178
C13	1.643	-1.816	-2.499	0.063	0.056	0.006
H14	2.991	2.269	-0.645	-0.061	-0.037	-0.016
H15	3.810	1.678	0.824	0.007	-0.097	0.023
H16	2.208	2.453	0.917	-0.048	-0.024	-0.028
H17	0.625	-1.378	-0.037	0.411	0.334	0.323
H18	-1.815	-1.117	-0.672	-0.397	-0.015	0.127
H19	-1.513	0.595	-0.946	0.071	-0.104	-0.022
H20	-1.094	-0.858	1.707	-0.012	-0.008	0.016
H21	-3.338	0.997	0.794	0.009	-0.011	0.004
H22	-3.522	-0.363	1.919	-0.009	-0.016	0.013
H23	-2.647	2.304	2.811	-0.002	0.009	0.002
H24	-2.042	0.820	3.567	-0.006	0.005	-0.009
H25	0.059	1.270	2.273	0.020	0.009	0.027
H26	-0.890	2.111	1.030	-0.001	-0.035	0.015
H27	0.045	-0.326	-2.858	0.006	0.015	0.095
H28	-0.173	-2.757	-3.382	0.041	-0.061	-0.012
H29	0.109	-3.164	-1.630	-0.012	-0.002	0.016
H30	2.344	-2.040	-1.709	0.026	-0.037	-0.019
H31	2.081	-1.637	-3.469	0.028	-0.014	-0.014

**COC[C@@H]1C(=O)NC(=O)[C@H]1Br**

Energy above the relaxed shape: 6.524 eV

atom	x (Å)	y (Å)	z (Å)	Fx (eV/Å)	Fy (eV/Å)	Fz (eV/Å)
C1	2.693	0.457	-0.471	-6.585	-6.858	-14.717
O2	1.271	0.402	-0.259	1.735	-1.963	-0.247
C3	0.943	-0.470	0.845	-3.449	3.897	-2.974
C4	-0.573	-0.519	0.618	0.446	3.446	11.650
C5	-0.999	-1.346	-0.324	-2.008	-5.799	-11.610
O6	-0.637	-2.489	-0.806	-1.539	4.873	3.251
N7	-1.894	-0.428	-1.309	3.216	-5.271	6.362
C8	-1.989	0.755	-0.812	3.342	-1.230	5.580
O9	-2.428	1.633	-1.358	-3.818	7.688	-4.091
C10	-1.262	0.924	0.717	-4.043	-7.344	-4.140
Br11	-2.638	1.223	1.987	-0.178	-0.280	0.437
H12	3.083	0.859	0.181	7.054	7.140	11.726
H13	2.729	1.156	-1.469	0.463	-1.908	2.376
H14	3.206	-0.606	-0.677	-1.349	2.255	0.287
H15	1.167	0.145	1.632	0.472	0.535	2.779
H16	1.115	-1.455	0.916	2.481	-3.425	-0.417
H17	-0.953	-1.069	1.708	0.826	1.100	-2.572
H18	-2.007	-0.641	-2.217	-0.648	-0.946	-3.578
H19	-0.686	1.702	0.754	3.580	4.090	-0.101

**Nc1ccc(-c2ccc([C@@H]3CO3)[nH]2)cc1**

Energy above the relaxed shape: 2.790 eV

atom	x (Å)	y (Å)	z (Å)	Fx (eV/Å)	Fy (eV/Å)	Fz (eV/Å)
N1	1.118	-4.398	2.364	-0.090	2.710	-4.487
C2	0.766	-3.120	1.781	-1.077	0.157	1.643
C3	-0.337	-2.316	2.340	3.789	-11.822	4.736
C4	-0.583	-1.222	1.859	-3.806	11.580	-3.146
C5	0.148	-0.510	0.802	-1.458	-2.639	2.082
C6	-0.278	0.736	0.306	-2.032	1.828	4.765
C7	-0.896	1.847	0.946	-0.863	-0.249	1.289
C8	-1.042	2.901	-0.045	1.467	-2.425	0.841
C9	-0.414	2.454	-1.212	-1.117	-2.916	5.902
C10	-0.316	3.057	-2.433	0.332	2.560	-5.766
C11	-0.821	2.407	-3.701	2.053	0.985	1.726
O12	0.611	2.435	-3.398	-1.130	0.133	0.494
N13	-0.055	1.103	-0.879	2.424	2.216	-9.425
C14	1.130	-1.248	0.258	0.419	-0.430	-0.409
C15	1.418	-2.533	0.727	0.440	-0.893	0.295
H16	0.858	-4.627	3.248	-0.807	-0.293	2.751
H17	2.045	-4.611	2.100	0.783	-0.621	0.177
H18	-0.748	-2.870	3.267	-0.142	1.544	-1.604
H19	-1.441	-0.617	2.277	0.940	-0.675	-0.399
H20	-1.228	1.828	2.061	0.638	0.266	-2.376
H21	-1.470	3.833	0.147	-0.469	1.249	0.069
H22	-0.326	4.209	-2.523	0.159	-1.992	0.639
H23	-1.282	1.482	-3.590	-0.633	-1.587	0.075
H24	-1.074	2.977	-4.544	-0.397	0.809	-0.901
H25	0.404	0.560	-1.681	-0.873	0.849	2.050
H26	1.672	-0.839	-0.560	0.689	0.042	-0.510
H27	2.217	-3.070	0.287	0.759	-0.388	-0.512

**COCC#CC[SiH3]**

Energy above the relaxed shape: 4.085 eV

atom	x (Å)	y (Å)	z (Å)	Fx (eV/Å)	Fy (eV/Å)	Fz (eV/Å)
C1	2.290	-0.914	0.995	-1.844	0.487	-1.565
O2	2.121	-1.652	-0.343	-1.442	0.093	5.410
C3	0.700	-2.209	-0.099	6.208	10.137	-17.567
C4	-0.181	-1.038	-0.460	4.067	-4.923	1.651
C5	-1.033	-0.259	-0.564	-6.533	5.290	-0.359
C6	-2.187	0.788	-0.585	5.660	1.048	-2.687
Si7	-1.097	2.587	-0.311	-3.562	-3.068	0.605
H8	2.071	-1.566	1.900	0.484	0.831	-1.323
H9	1.632	0.021	0.953	-0.043	-1.638	0.276
H10	3.199	-0.397	0.992	2.005	-0.267	0.184
H11	0.758	-2.731	-1.045	-0.894	-1.336	0.381
H12	0.381	-2.595	0.597	-4.315	-7.320	13.210
H13	-2.660	0.793	-1.560	0.260	0.081	-0.409
H14	-2.941	0.596	0.051	-2.063	-0.621	2.796
H15	-2.072	3.622	-0.446	-0.347	0.954	-0.339
H16	-0.816	2.486	1.081	0.803	0.104	0.875
H17	-0.084	2.552	-1.251	1.557	0.149	-1.138

**O=C(O)[C@@H](CO)CCF**

Energy above the relaxed shape: 3.678 eV

atom	x (Å)	y (Å)	z (Å)	Fx (eV/Å)	Fy (eV/Å)	Fz (eV/Å)
O1	0.388	0.524	-2.600	-0.458	-0.507	5.307
C2	0.541	0.881	-1.366	1.078	2.598	-6.510
O3	1.422	1.948	-1.277	-0.395	-0.817	2.115
C4	-0.225	0.592	-0.077	7.122	-4.597	-2.895
C5	-1.385	-0.064	-0.430	-8.596	-6.019	0.530
O6	-1.315	-1.497	-0.900	2.253	2.788	-3.161
C7	0.890	-0.196	0.780	-4.708	-6.600	-3.103
C8	0.280	-0.743	2.075	-1.918	0.417	-0.808
F9	1.166	-1.409	2.909	-0.374	0.525	-0.661
H10	1.939	2.079	-2.082	-0.584	-0.521	-0.168
H11	-0.534	1.416	0.284	-1.336	6.356	3.021
H12	-2.058	-0.368	0.490	1.362	1.442	-1.113
H13	-2.201	0.417	-1.108	2.094	-0.090	0.905
H14	-0.891	-1.308	-1.838	-1.125	-1.170	2.458
H15	1.696	0.369	0.881	3.557	2.282	0.540
H16	1.092	-1.277	0.035	-0.075	3.428	2.084
H17	-0.052	0.232	2.510	-0.134	-1.151	0.820
H18	-0.655	-1.456	1.840	2.235	1.637	0.639

**C#CCC(=O)O[C@@H](C=C)NC(C)=O**

Energy above the relaxed shape: 5.215 eV

atom	x (Å)	y (Å)	z (Å)	Fx (eV/Å)	Fy (eV/Å)	Fz (eV/Å)
C1	0.503	3.923	-0.122	-1.990	15.396	-15.068
C2	0.616	3.182	0.641	2.730	-15.196	15.251
C3	0.815	2.124	1.718	3.638	1.476	-3.718
C4	-0.151	1.085	1.540	-1.440	-5.379	-1.456
O5	-0.882	0.616	2.369	-0.053	1.039	0.540
O6	-0.079	0.367	0.302	4.099	6.154	2.509
C7	-0.762	-0.736	0.150	-0.295	-3.811	-1.150
C8	-1.984	-0.370	-0.537	-3.128	-1.697	-1.144
C9	-2.288	0.851	-1.022	-3.587	-1.343	0.292
N10	0.038	-1.587	-0.787	-0.604	-1.130	6.275
C11	1.004	-2.456	-0.010	-2.359	2.416	-15.625
C12	1.775	-3.112	-1.292	5.477	0.735	6.849
O13	1.079	-2.383	1.094	1.409	-0.763	9.056
H14	0.472	4.765	-0.828	-0.135	-1.207	0.754
H15	1.980	1.762	1.714	-3.063	0.584	-0.120
H16	0.611	2.570	2.607	-0.343	1.141	2.696
H17	-0.850	-1.332	1.109	-0.376	0.785	-1.112
H18	-2.661	-1.303	-0.721	0.927	2.039	0.167
H19	-1.825	1.756	-0.783	1.302	0.920	0.205
H20	-3.378	1.031	-1.360	1.987	-0.598	0.016
H21	0.011	-1.340	-1.721	0.423	0.129	-1.942
H22	2.133	-4.019	-0.808	-0.246	-0.887	-0.941
H23	1.449	-3.169	-2.263	-1.416	0.088	-1.728
H24	2.893	-2.561	-1.217	-2.958	-0.891	-0.608

**C=CCc1ncccc1Cl**

Energy above the relaxed shape: 4.359 eV

atom	x (Å)	y (Å)	z (Å)	Fx (eV/Å)	Fy (eV/Å)	Fz (eV/Å)
C1	1.197	2.049	-1.909	18.453	3.863	-13.341
C2	0.259	1.880	-1.298	-15.185	-6.811	8.705
C3	-0.430	0.560	-1.373	-2.311	-4.723	-2.267
C4	-0.453	-0.365	-0.117	-2.706	4.396	-1.608
N5	-1.560	-0.149	0.617	0.048	-1.226	4.430
C6	-1.577	-0.674	2.004	5.572	-0.275	-8.220
C7	-0.562	-1.468	2.462	-0.332	0.377	0.518
C8	0.489	-1.627	1.597	4.877	-2.937	-1.581
C9	0.599	-1.078	0.267	1.592	-2.295	2.650
Cl10	1.952	-1.322	-0.876	-0.814	-0.084	1.455
H11	1.693	1.360	-2.746	-1.470	0.845	2.147
H12	1.766	2.985	-1.999	-0.333	-0.109	0.607
H13	-0.259	2.400	-0.617	-1.073	2.889	2.259
H14	-0.014	-0.146	-2.200	-0.170	1.588	1.097
H15	-1.551	0.546	-1.689	1.743	0.859	0.698
H16	-2.344	-0.522	2.528	-6.209	1.570	3.673
H17	-0.646	-1.894	3.483	0.504	0.212	-0.959
H18	1.401	-2.368	1.854	-2.186	1.860	-0.264

**CN(C)/C=C\C=N\c1ccco1**

Energy above the relaxed shape: 0.747 eV

atom	x (Å)	y (Å)	z (Å)	Fx (eV/Å)	Fy (eV/Å)	Fz (eV/Å)
C1	-1.671	-0.509	-1.632	-0.016	-0.034	-0.024
N2	-1.025	-1.784	-1.834	0.001	0.019	0.027
C3	-1.189	-2.367	-3.149	-0.029	0.020	-0.012
C4	0.067	-2.158	-1.107	0.010	0.025	0.035
C5	0.726	-1.563	-0.076	-0.039	0.015	-0.038
C6	0.569	-0.259	0.509	0.014	0.005	0.027
N7	1.302	0.075	1.521	0.023	0.030	0.049
C8	1.159	1.326	2.057	0.178	0.349	0.401
C9	1.808	1.890	3.115	-0.013	1.781	0.975
C10	1.316	3.300	3.343	-3.597	-7.984	-8.581
C11	0.357	3.357	2.277	1.585	0.736	2.237
O12	0.260	2.221	1.532	0.201	0.615	0.565
H13	-1.906	-0.375	-0.579	0.001	0.000	0.010
H14	-2.602	-0.500	-2.195	0.018	0.003	0.006
H15	-1.054	0.332	-1.967	0.005	0.010	-0.002
H16	-0.786	-3.376	-3.152	0.012	-0.023	-0.001
H17	-0.679	-1.787	-3.925	0.006	0.003	0.000
H18	-2.248	-2.417	-3.396	0.003	0.000	-0.003
H19	0.432	-3.134	-1.400	0.006	-0.016	-0.010
H20	1.509	-2.157	0.374	0.018	-0.014	0.013
H21	-0.139	0.449	0.094	-0.011	0.008	-0.018
H22	2.563	1.404	3.705	0.033	-0.161	-0.052
H23	1.557	3.955	3.984	1.705	4.652	4.543
H24	-0.290	4.165	1.989	-0.112	-0.038	-0.147